## Computed geometry (isolated molecules, Å, at the energy minimum)

36
C12H20BrO2P
H 1.475 2.115 1.457
P -1.479 1.916 -0.636
H 0.390 3.287 0.731
C 2.092 -2.662 -0.280
O 0.188 -0.960 -0.256
C 1.704 -3.829 -1.224
H 0.148 1.387 -2.424
H 1.458 -1.286 -1.852
C -1.138 0.507 1.753
H -1.089 -0.577 1.692
H 1.789 -2.859 0.746
H 2.290 -3.815 -2.140
C -0.352 2.277 -2.039
H -0.381 -3.425 -0.684
H -1.669 -0.276 -1.777
H 0.333 0.564 3.340
C 1.029 -1.819 -1.005
C 0.358 -3.117 -1.417
C -0.304 1.190 0.634
C -2.341 0.445 -1.316
C -0.587 1.082 3.058
Br -0.512 -3.182 -3.141
O 1.790 0.602 -0.402
H 3.112 -2.292 -0.308
H 0.406 2.997 -1.734
C 0.686 0.281 -0.035
H -2.911 -0.051 -0.531
H 0.353 3.040 3.408
H -3.049 0.801 -2.066
C -0.267 2.524 2.678
H -2.188 0.795 1.656
H 1.673 -4.835 -0.819
H -1.197 3.086 2.564
H -0.943 2.722 -2.839
C 0.425 2.374 1.325
H -1.290 0.992 3.884
SMILES: CP(C)C1(C(=O)O[C@H]2CC[C@@H]2Br)CCCC1